Computed proton affinities of COCC(C)Cl (isolated molecules, 298.15 K, ±1.8 kJ/mol)

ion formed: atom; proton affinity (kJ/mol)
C[OH+]CC(C)Cl: O; 814.8